## Isomers, computed (isolated molecules, 298.15 K)

### C8H13BO3 (±0.2 kcal/mol)

isomer: ΔH relative to the lowest isomer listed (kcal/mol)
C=C(C)[C@@H]1CC[C@@H](B(O)O)C1=O: 0.0
C=C(C)[C@@H]1CC[C@H](B(O)O)C1=O: 0.2

### C9H11NO2 (±0.5 kcal/mol)

COCC(=O)Cc1ccncc1: 0.0
CO/C(Cc1ccccc1)=N/O: 20.9

### C19H25BrO (±0.3 kcal/mol)

O=C(Cc1cccc(Br)c1)[C@@H]1CCC[C@@H]2CCCC[C@H]2C1: 0.0
O=C(Cc1cccc(Br)c1)[C@@H]1CCC[C@H]2CCCC[C@@H]2C1: 0.9
O=C(Cc1cccc(Br)c1)[C@@H]1CCC[C@@H]2CCCC[C@@H]2C1: 1.9
O=C(Cc1cccc(Br)c1)[C@@H]1CCC[C@H]2CCCC[C@H]2C1: 3.0

### C10H16F2 (±0.2 kcal/mol)

C=CC[C@H]1CC[C@H](C(F)F)CC1: 0.0
C=CC[C@H]1CC[C@@H](C(F)F)CC1: 2.3

### C8H9ClO3 (±0.2 kcal/mol)

C=C/C=C(\CC(=O)O)C(=O)CCl: 0.0
C=C/C=C(/CC(=O)O)C(=O)CCl: 2.7

### C5H8O6S (±0.5 kcal/mol)

CS(=O)(=O)COC(=O)CC(=O)O: 0.0
CS(=O)(=O)[C@@H](O)C(=O)OCC=O: 25.4
CS(=O)(=O)COC(=O)[C@@H](O)C=O: 25.4

### C5H8O3S2 (±0.2 kcal/mol)

C[S@@](=O)/C(O)=C/C(=O)CS: 0.0
C[S@@](=O)/C(O)=C\C(=O)CS: 0.2

### C12H20N3O2P (±0.8 kcal/mol)

C=Cc1ncnc(CP(C)C)c1[C@@H](C)[C@@H](O)NO: 0.0
CCOC[P@@](C)[C@@H]1CC[C@@H](/C=N/c2cnno2)C1: 20.2